Bond dissociation enthalpy by substituent (computed, gas phase, 298.15 K, ±0.02 eV):

| substituent | molecule | product | bond dissociation enthalpy (eV) |
| --- | --- | --- | --- |
| ethynyl | C#CC(=S)CCCl | C#C[C]=S + [CH2]CCl | 3.324 |
| methoxycarbonyl | COC(=O)C(=S)CCCl | COC(=O)[C]=S + [CH2]CCl | 3.548 |
| 4-nitrophenyl | O=[N+]([O-])c1ccc(C(=S)CCCl)cc1 | O=[N+]([O-])c1ccc([C]=S)cc1 + [CH2]CCl | 3.559 |
| isopropyl | CC(C)C(=S)CCCl | CC(C)[C]=S + [CH2]CCl | 3.582 |
| H | S=CCCCl | [CH]=S + [CH2]CCl | 3.622 |
| carboxy | O=C(O)C(=S)CCCl | O=C(O)[C]=S + [CH2]CCl | 3.627 |
| amino | NC(=S)CCCl | N[C]=S + [CH2]CCl | 3.670 |